Isomers (calculated, isolated molecules, 298.15 K)

C8H8BNO5 (±0.2 kcal/mol):

isomer,ΔH relative to the lowest isomer listed (kcal/mol)
O=C1NC(=O)[C@H](c2ccco2)[C@H]1B(O)O,0.0
O=C1NC(=O)[C@H](c2ccco2)[C@@H]1B(O)O,0.9

C13H21OP (±0.2 kcal/mol):

isomer,ΔH relative to the lowest isomer listed (kcal/mol)
C#C[C@H]1CCCC[C@]1(C)[P@@](C)CC(C)=O,0.0
C#C[C@H]1CCCC[C@@]1(C)[P@@](C)CC(C)=O,0.2
C#C[C@H]1CCCC[C@]1(C)[P@](C)CC(C)=O,0.5
C#C[C@H]1CCCC[C@@]1(C)[P@](C)CC(C)=O,1.3

C14H13N (±0.7 kcal/mol):

isomer,ΔH relative to the lowest isomer listed (kcal/mol)
C/C=C/C=C/C=C/c1ccc(C#N)cc1,0.0
C#C/C=C/C=C/C=C/c1ccc(N)cc1,32.4
C#CC/C=C/C=C/C=C/c1ccncc1,42.7

C6H10O2S2 (±0.2 kcal/mol):

isomer,ΔH relative to the lowest isomer listed (kcal/mol)
C=CCS/C=C/S(C)(=O)=O,0.0
C=CCS/C=C\S(C)(=O)=O,2.0

C7H8ClNO2 (±0.2 kcal/mol):

isomer,ΔH relative to the lowest isomer listed (kcal/mol)
N#CC[C@H](O)/C=C/C(=O)CCl,0.0
N#CC[C@H](O)/C=C\C(=O)CCl,0.2

C15H22N4O (±0.3 kcal/mol):

isomer,ΔH relative to the lowest isomer listed (kcal/mol)
C=Cc1nccc(OC[C@H]2CNC[C@]3(CN)CC[C@H]23)n1,0.0
C=Cc1nccc(OC[C@H]2CNC[C@@]3(CN)CC[C@@H]23)n1,1.0
C=Cc1nccc(OC[C@H]2CNC[C@@]3(CN)CC[C@H]23)n1,11.1
C=Cc1nccc(OC[C@H]2CNC[C@]3(CN)CC[C@@H]23)n1,13.4

C7H16NOP (±0.2 kcal/mol):

isomer,ΔH relative to the lowest isomer listed (kcal/mol)
CC(C)/C(CP(C)C)=N/O,0.0
CC(C)/C(CP(C)C)=N\O,0.7

C6H11P (±0.17 kcal/mol):

isomer,ΔH relative to the lowest isomer listed (kcal/mol)
C=C/C=C/P(C)C,0.0
C=C/C=C\P(C)C,0.9